**Heats of reaction (computed, gas phase, 298.15 K, from a machine-learned potential, ±0.7 kcal/mol)**

| reaction | reaction enthalpy (kcal/mol) |
| --- | --- |
| NC(=O)COC(=O)C(O)C1CC1 + methane, C -> methylcyclopropane, CC1CC1 + NC(=O)COC(=O)CO | 6.7 |
| CC(=O)NCOc1cccc(F)c1 + nitric acid, O[N+](=O)[O-] -> CC(=O)NCOc1cccc(F)c1[N+](=O)[O-] + water, O | -21.1 |
| Nc1ccc(C=O)cn1 + water, O -> Nc1ccc(C(O)O)cn1 | -2.6 |